Computed conformers (isolated molecules, atoms numbered as in the SMILES, hydrogens last, from a machine-learned potential, ±0.4 kJ/mol):

CS(=O)(=O)c1c[nH]c2cc(CN)ccc12

conformer: shape | relative energy (kJ/mol)
1: C1-S2-C5-C6 102°; C9-C10-C11-N12 27°; C10-C11-N12-H24 68° | 0.00
2: C1-S2-C5-C6 101°; C9-C10-C11-N12 -30°; C10-C11-N12-H24 174° | 0.28
3: C1-S2-C5-C6 102°; C9-C10-C11-N12 97°; C10-C11-N12-H24 -56° | 2.11
4: C1-S2-C5-C6 102°; C9-C10-C11-N12 -101°; C10-C11-N12-H24 55° | 2.28
5: C1-S2-C5-C6 103°; C9-C10-C11-N12 -130°; C10-C11-N12-H24 -177° | 2.49

C=C(Br)/C=C/C(C)(C)C

1: C1-C2-C4-C5 180°; C4-C5-C6-C7 -121° | 0.00
2: C1-C2-C4-C5 -42°; C4-C5-C6-C7 -1° | 9.90

[C-]#[N+]COc1ccccc1

1: N2-C3-O4-C5 -76°; C3-O4-C5-C6 -173° | 0.00
2: N2-C3-O4-C5 180°; C3-O4-C5-C6 1° | 7.50

CC(=O)O[C@@H](CCl)Cc1ccccc1

1: C1-C2-O4-C5 178°; C2-O4-C5-C6 153°; O4-C5-C6-Cl7 65°; O4-C5-C8-C9 176°; C5-C8-C9-C10 102° | 0.00
2: C1-C2-O4-C5 179°; C2-O4-C5-C6 157°; O4-C5-C6-Cl7 -175°; O4-C5-C8-C9 -57°; C5-C8-C9-C10 89° | 1.73
3: C1-C2-O4-C5 179°; C2-O4-C5-C6 81°; O4-C5-C6-Cl7 -176°; O4-C5-C8-C9 -64°; C5-C8-C9-C10 83° | 1.88
4: C1-C2-O4-C5 176°; C2-O4-C5-C6 86°; O4-C5-C6-Cl7 -175°; O4-C5-C8-C9 66°; C5-C8-C9-C10 84° | 2.51

NC(=O)CC(F)(F)F

1: H9-N1-C2-O3 171°; N1-C2-C4-C5 51°; C2-C4-C5-F6 173° | 0.00
2: H9-N1-C2-O3 0°; N1-C2-C4-C5 -179°; C2-C4-C5-F6 180° | 9.10

C#CC/C=C/N(C)CC(C)=O

1: C2-C3-C4-C5 -4°; C4-C5-N6-C7 -146°; C5-N6-C8-C9 72°; N6-C8-C9-C10 33° | 0.00
2: C2-C3-C4-C5 -6°; C4-C5-N6-C7 -5°; C5-N6-C8-C9 86°; N6-C8-C9-C10 -50° | 1.78
3: C2-C3-C4-C5 112°; C4-C5-N6-C7 -146°; C5-N6-C8-C9 72°; N6-C8-C9-C10 30° | 2.72
4: C2-C3-C4-C5 2°; C4-C5-N6-C7 8°; C5-N6-C8-C9 -77°; N6-C8-C9-C10 174° | 3.60